## Calculated bond dissociation enthalpy by substituent (gas phase, 298.15 K, ±1.9 kJ/mol)

{"substituent": "cyanomethyl", "molecule": "N#CCCPO", "product": "N#CC[CH]PO + [H]", "bond_dissociation_enthalpy_kj_per_mol": 407.8}
{"substituent": "carbamoyl", "molecule": "NC(=O)CPO", "product": "NC(=O)[CH]PO + [H]", "bond_dissociation_enthalpy_kj_per_mol": 387.8}
{"substituent": "amino", "molecule": "NCPO", "product": "N[CH]PO + [H]", "bond_dissociation_enthalpy_kj_per_mol": 370.6}
{"substituent": "isopropenyl", "molecule": "C=C(C)CPO", "product": "C=C(C)[CH]PO + [H]", "bond_dissociation_enthalpy_kj_per_mol": 372.2}
{"substituent": "formyl", "molecule": "O=CCPO", "product": "O=C[CH]PO + [H]", "bond_dissociation_enthalpy_kj_per_mol": 366.4}
{"substituent": "H", "molecule": "CPO", "product": "[CH2]PO + [H]", "bond_dissociation_enthalpy_kj_per_mol": 409.8}

{"substituent": "aminomethyl", "molecule": "NCCC(=O)C(O)O", "product": "[CH2]CN + O=[C]C(O)O", "bond_dissociation_enthalpy_kj_per_mol": 374.9}
{"substituent": "chloro", "molecule": "O=C(CCl)C(O)O", "product": "O=[C]C(O)O + [CH2]Cl", "bond_dissociation_enthalpy_kj_per_mol": 345.1}
{"substituent": "H", "molecule": "CC(=O)C(O)O", "product": "[CH3] + O=[C]C(O)O", "bond_dissociation_enthalpy_kj_per_mol": 370.5}
{"substituent": "trifluoromethoxy", "molecule": "O=C(COC(F)(F)F)C(O)O", "product": "O=[C]C(O)O + [CH2]OC(F)(F)F", "bond_dissociation_enthalpy_kj_per_mol": 350.5}
{"substituent": "acetoxy", "molecule": "CC(=O)OCC(=O)C(O)O", "product": "[CH2]OC(C)=O + O=[C]C(O)O", "bond_dissociation_enthalpy_kj_per_mol": 355.2}
{"substituent": "propynyl", "molecule": "CC#CCC(=O)C(O)O", "product": "[CH2]C#CC + O=[C]C(O)O", "bond_dissociation_enthalpy_kj_per_mol": 313.2}
{"substituent": "4-pyridyl", "molecule": "O=C(Cc1ccncc1)C(O)O", "product": "O=[C]C(O)O + [CH2]c1ccncc1", "bond_dissociation_enthalpy_kj_per_mol": 316.5}

{"substituent": "methoxy", "molecule": "COCC(O)CCO", "product": "[CH2]OC + O[CH]CCO", "bond_dissociation_enthalpy_kj_per_mol": 346.9}
{"substituent": "bromo", "molecule": "OCCC(O)CBr", "product": "O[CH]CCO + [CH2]Br", "bond_dissociation_enthalpy_kj_per_mol": 363.1}
{"substituent": "acetyl", "molecule": "CC(=O)CC(O)CCO", "product": "[CH2]C(C)=O + O[CH]CCO", "bond_dissociation_enthalpy_kj_per_mol": 346.6}
{"substituent": "phenyl", "molecule": "OCCC(O)Cc1ccccc1", "product": "O[CH]CCO + [CH2]c1ccccc1", "bond_dissociation_enthalpy_kj_per_mol": 309.9}
{"substituent": "isopropyl", "molecule": "CC(C)CC(O)CCO", "product": "[CH2]C(C)C + O[CH]CCO", "bond_dissociation_enthalpy_kj_per_mol": 356.7}
{"substituent": "nitro", "molecule": "O=[N+]([O-])CC(O)CCO", "product": "[CH2][N+](=O)[O-] + O[CH]CCO", "bond_dissociation_enthalpy_kj_per_mol": 364.4}
{"substituent": "trifluoromethyl", "molecule": "OCCC(O)CC(F)(F)F", "product": "O[CH]CCO + [CH2]C(F)(F)F", "bond_dissociation_enthalpy_kj_per_mol": 368.8}
{"substituent": "vinyl", "molecule": "C=CCC(O)CCO", "product": "[CH2]C=C + O[CH]CCO", "bond_dissociation_enthalpy_kj_per_mol": 293.5}
{"substituent": "cyclopropyl", "molecule": "OCCC(O)CC1CC1", "product": "O[CH]CCO + [CH2]C1CC1", "bond_dissociation_enthalpy_kj_per_mol": 346.1}
{"substituent": "hydroxy", "molecule": "OCCC(O)CO", "product": "O[CH]CCO + [CH2]O", "bond_dissociation_enthalpy_kj_per_mol": 352.0}
{"substituent": "hydroxymethyl", "molecule": "OCCC(O)CCO", "product": "[CH2]CO + O[CH]CCO", "bond_dissociation_enthalpy_kj_per_mol": 366.8}
{"substituent": "methylsulfonyl", "molecule": "CS(=O)(=O)CC(O)CCO", "product": "[CH2]S(C)(=O)=O + O[CH]CCO", "bond_dissociation_enthalpy_kj_per_mol": 376.6}